Computed enthalpies of isomers (gas phase, 298.15 K, ±0.3 kcal/mol):

**C15H24N2O**

{"isomer": "CN(c1cocn1)[C@@H]1CC[C@H]2CCCCC[C@@H]2C1", "enthalpy_above_the_lowest_of_these_kcal_per_mol": 0.0}
{"isomer": "CN(c1cocn1)[C@@H]1CC[C@H]2CCCCC[C@H]2C1", "enthalpy_above_the_lowest_of_these_kcal_per_mol": 3.0}
{"isomer": "CN(c1cocn1)[C@@H]1CC[C@@H]2CCCCC[C@@H]2C1", "enthalpy_above_the_lowest_of_these_kcal_per_mol": 4.1}
{"isomer": "CN(c1cocn1)[C@@H]1CC[C@@H]2CCCCC[C@H]2C1", "enthalpy_above_the_lowest_of_these_kcal_per_mol": 2.6}

**C16H19FN4O2S**

{"isomer": "ON([C@@H]1CO[C@@H](Nc2ccccc2)SC1)[C@H](CF)c1cnccn1", "enthalpy_above_the_lowest_of_these_kcal_per_mol": 1.1}
{"isomer": "ON([C@@H]1CO[C@H](Nc2ccccc2)SC1)[C@H](CF)c1cnccn1", "enthalpy_above_the_lowest_of_these_kcal_per_mol": 0.0}
{"isomer": "ON([C@@H]1CO[C@@H](Nc2ccccc2)SC1)[C@@H](CF)c1cnccn1", "enthalpy_above_the_lowest_of_these_kcal_per_mol": 1.7}
{"isomer": "ON([C@@H]1CO[C@H](Nc2ccccc2)SC1)[C@@H](CF)c1cnccn1", "enthalpy_above_the_lowest_of_these_kcal_per_mol": 0.8}